**Computed bonds broken and formed (gas phase, 298.15 K, bond dissociation enthalpies in kJ/mol, machine-learned potential, ±2 kJ/mol)**

O=CC(O)C(O)CCl + CCl (chloromethane) -> CC(O)C=O + OC(Cl)CCl
Broken: C-C in O=CC(O)C(O)CCl 282, C-Cl in CCl (chloromethane) 350
Formed: C-C in CC(O)C=O 298, C-Cl in OC(Cl)CCl 339
ΔH = 632 - 637 = -5 kJ/mol

O=CC(O)C(O)OC(F)(F)F + C (methane) -> CC(O)C(O)OC(F)(F)F + C=O (formaldehyde)
Broken: C-C in O=CC(O)C(O)OC(F)(F)F 336, C-H in C (methane) 438
Formed: C-C in CC(O)C(O)OC(F)(F)F 375, C-H in C=O (formaldehyde) 368
ΔH = 774 - 743 = 31 kJ/mol

O=CC(O)C(O)S + S (hydrogen sulfide) -> O=CC(O)S + OCS
Broken: C-C in O=CC(O)C(O)S 273, S-H in S (hydrogen sulfide) 380
Formed: C-S in O=CC(O)S 232, C-H in OCS 388
ΔH = 653 - 620 = 33 kJ/mol

O=CC(O)C(O)c1ccc(C(F)(F)F)cc1 + F (hydrogen fluoride) -> O=CC(O)C(O)c1ccc(F)cc1 + FC(F)F (fluoroform)
Broken: C-C in O=CC(O)C(O)c1ccc(C(F)(F)F)cc1 462, F-H in F (hydrogen fluoride) 570
Formed: C-F in O=CC(O)C(O)c1ccc(F)cc1 529, C-H in FC(F)F (fluoroform) 446
ΔH = 1032 - 975 = 57 kJ/mol

O=CC(O)C(O)c1ccc(Cl)cc1 + [H][H] (hydrogen) -> Clc1ccccc1 (chlorobenzene) + O=CC(O)CO
Broken: C-C in O=CC(O)C(O)c1ccc(Cl)cc1 417, H-H in [H][H] (hydrogen) 435
Formed: C-H in Clc1ccccc1 (chlorobenzene) 475, C-H in O=CC(O)CO 397
ΔH = 852 - 872 = -20 kJ/mol

C#CC(O)C(O)CC(C)C + N (ammonia) -> C#CC(N)O + CC(C)CCO
Broken: C-C in C#CC(O)C(O)CC(C)C 309, N-H in N (ammonia) 449
Formed: C-N in C#CC(N)O 315, C-H in CC(C)CCO 395
ΔH = 758 - 710 = 48 kJ/mol

C#CC(O)C(O)CC=C + C (methane) -> C=CCC(O)C(C)O + C#C (acetylene)
Broken: C-C in C#CC(O)C(O)CC=C 498, C-H in C (methane) 438
Formed: C-C in C=CCC(O)C(C)O 365, C-H in C#C (acetylene) 557
ΔH = 936 - 922 = 14 kJ/mol